Calculated enthalpies of homolysis (isolated molecules, 298.15 K, some bonds left out, ±1.9 kJ/mol)

**NCC#Cc1ccc(F)cc1**

| bond | radicals formed | enthalpy of homolysis (kJ/mol) |
| --- | --- | --- |
| C-N | amino radical, [NH2] + [CH2]C#Cc1ccc(F)cc1 | 297.0 |
| C-C | [CH2]N + [C]#Cc1ccc(F)cc1 | 478.1 |
| C-C | [C]#CCN + Fc1cc[c]cc1 | 585.2 |
| C-F | NCC#Cc1cc[c]cc1 + fluorine atom, [F] | 529.7 |
| N-H | [NH]CC#Cc1ccc(F)cc1 + hydrogen atom, [H] | 423.8 |
| C-H | N[CH]C#Cc1ccc(F)cc1 + hydrogen atom, [H] | 331.9 |
| C-H | NCC#Cc1[c]cc(F)cc1 + hydrogen atom, [H] | 477.4 |
| C-H | NCC#Cc1c[c]c(F)cc1 + hydrogen atom, [H] | 482.3 |

**CCc1n[nH]nc1Br**

| bond | radicals formed | enthalpy of homolysis (kJ/mol) |
| --- | --- | --- |
| C-C | methyl radical, [CH3] + [CH2]c1n[nH]nc1Br | 337.2 |
| C-C | ethyl radical, [CH2]C + Brc1[c]n[nH]n1 | 475.0 |
| C-Br | CCc1[c]n[nH]n1 + bromine atom, [Br] | 362.4 |
| C-H | [CH2]Cc1n[nH]nc1Br + hydrogen atom, [H] | 428.1 |
| N-H | CCC1=N[N]N=C1Br + hydrogen atom, [H] | 440.7 |

**ClCC1CSCS1**

| bond | radicals formed | enthalpy of homolysis (kJ/mol) |
| --- | --- | --- |
| C-Cl | chlorine atom, [Cl] + [CH2]C1CSCS1 | 355.8 |
| C-C | [CH2]Cl + [CH]1CSCS1 | 342.6 |
| C-H | Cl[CH]C1CSCS1 + hydrogen atom, [H] | 413.1 |
| C-H | ClC[C]1CSCS1 + hydrogen atom, [H] | 382.2 |
| C-H | ClCC1[CH]SCS1 + hydrogen atom, [H] | 393.0 |
| C-H | ClCC1CS[CH]S1 + hydrogen atom, [H] | 365.4 |